# Calculated geometry (isolated molecules, Å, at the energy minimum)

23
C7H10BrF3OS
H 0.8869 -0.9889 -1.7955
H 2.4368 0.9250 0.0005
H 0.5301 0.9108 1.7080
H 1.3154 -1.8453 0.6344
F -3.8437 0.9177 1.5565
Br -1.5150 0.6527 -2.3604
C 0.2927 -0.1078 1.3928
C -2.9342 0.0586 1.1369
H 0.9177 0.8792 -3.6390
F -3.4731 -0.6907 0.1721
C 1.5507 -0.8128 0.9073
C -0.7385 -0.0321 0.2791
H -0.0047 1.7222 -0.7223
H 2.2850 -0.8575 1.7108
C -0.1711 0.6694 -0.9455
S 1.9268 0.9441 -2.7636
C 1.1175 0.0141 -1.4316
H 3.0257 -0.5908 -0.6644
F -2.6501 -0.7796 2.1466
H -1.0785 -1.0308 -0.0019
O -1.8641 0.7482 0.7265
C 2.1351 -0.0843 -0.2934
H -0.1473 -0.6214 2.2459
SMILES: FC(F)(F)O[C@@H]1CCC[C@H](S)[C@H]1Br

22
C10H8ClNO2
C -0.0895 -1.0120 -0.7431
H -0.9583 3.9941 -0.3568
C 0.1450 0.9759 0.7733
C 0.1011 -2.4226 -0.9691
H -0.7441 1.6531 -1.0737
H 0.7729 3.0212 3.4300
H 0.9954 0.6617 2.7183
C -0.1029 3.6360 1.5749
C 0.5679 1.3886 2.0402
O -0.4097 -4.9431 -3.3255
H -0.7262 -2.5939 -2.9603
C -0.5318 3.2566 0.3065
H 0.5601 -3.0184 -0.1901
C -0.2639 -3.0410 -2.0966
O 0.4648 -5.0961 -1.3426
H -0.5537 -0.4345 -1.5328
H 0.7504 -1.0605 1.1649
C 0.4474 2.7100 2.4487
C 0.2905 -0.4302 0.4107
N -0.0490 -4.4645 -2.2557
C -0.4066 1.9346 -0.0863
Cl -0.2600 5.2851 2.0650
SMILES: O=[N+]([O-])/C=C/C=C/c1ccc(Cl)cc1

22
C10H8ClNO2
H 0.4529 0.5378 1.3911
C 1.2207 -1.4189 1.7587
C 1.1746 -0.3640 -0.4250
N -3.5511 1.9671 0.4778
O -3.5512 0.9884 1.2115
C -1.3958 1.3351 -0.4228
C 0.8442 0.7491 -1.3222
H -1.4508 0.4645 0.2157
C 1.8251 -1.4849 -0.9525
H -2.5145 3.1021 -0.9691
O -4.4499 2.7986 0.4134
H 2.6377 -3.4400 -0.5671
C -2.4157 2.1972 -0.3932
C 1.8366 -2.5304 1.2001
H 2.0681 -1.5103 -2.0065
H -0.3343 2.3222 -2.0239
C 2.1485 -2.5711 -0.1532
C -0.2613 1.5200 -1.3003
C 0.8965 -0.3410 0.9454
H 1.5700 0.9498 -2.1016
Cl 2.2409 -3.8757 2.2069
H 1.0087 -1.3957 2.8172
SMILES: O=[N+]([O-])/C=C/C=C\c1ccc(Cl)cc1